# Bonds broken and formed (calculated, isolated molecules, 298.15 K, bond dissociation enthalpies in kJ/mol, ±1.9 kJ/mol)

Oc1ccncc1S + [H][H] -> O + Sc1cccnc1; broken O-C in Oc1ccncc1S 484.5, H-H in [H][H] 435.4; formed O-H in O 496.4, C-H in Sc1cccnc1 470.6; ΔH 919.9 - 967.0 = -47.1 kJ/mol